Reaction enthalpies from bond strengths, calculated (isolated molecules, 298.15 K, bond dissociation enthalpies in kJ/mol, machine-learned potential, ±2 kJ/mol):

CC(=O)OC=CCC(=O)O + C (methane) → CC(=O)O (acetic acid) + CC=COC(C)=O: ΔH 5.6 kJ/mol
  broken: C-C in CC(=O)OC=CCC(=O)O 321.3, C-H in C (methane) 438.0
  formed: C-C in CC(=O)O (acetic acid) 392.3, C-H in CC=COC(C)=O 361.4